Computed vibrations (gas phase, harmonic):

C=Cc1cnno1, C4H4N2O

Frequencies (harmonic, cm-1): 104, 204, 260, 466, 577, 631, 684, 704, 760, 822, 960, 980, 1006, 1024, 1060, 1112, 1257, 1321, 1383, 1412, 1453, 1586, 1695, 3165, 3194, 3264, 3297
Zero-point energy: 49.2 kcal/mol
Entropy at 298.15 K (vibrations below 60 cm^-1 counted as 60): 321.4 J/(mol K)
Rotational constants (GHz): 8.616, 2.119, 1.701

C[S@@](=O)/C=C/C=C/S(C)(=O)=O, C6H10O3S2

Frequencies (harmonic, cm-1): 35, 53, 71, 91, 151, 175, 208, 219, 225, 266, 301, 322, 333, 360, 416, 459, 500, 514, 565, 690, 747, 757, 793, 827, 859, 952, 974, 976, 979, 984, 1023, 1120, 1155, 1163, 1180, 1262, 1311, 1318, 1332, 1353, 1379, 1454, 1461, 1462, 1472, 1622, 1680, 3045, 3061, 3153, 3162, 3162, 3166, 3173, 3175, 3178, 3192
Zero-point energy: 98.7 kcal/mol
Entropy at 298.15 K (vibrations below 60 cm^-1 counted as 60): 476.5 J/(mol K)
Rotational constants (GHz): 2.594, 0.257, 0.252